Computed heats of reaction (isolated molecules, 298.15 K, ±2 kJ/mol)

{"reaction": "FC(F)C1CCCO1 + chlorine, ClCl → FC(F)C1OCCC1Cl + hydrogen chloride, Cl", "heat_of_reaction_kj_per_mol": -116}
{"reaction": "FC(F)C1CCCO1 + methane, C → CC1CCCO1 + FCF", "heat_of_reaction_kj_per_mol": 32}
{"reaction": "FC(F)C1CCCO1 + chlorine, ClCl → FC(F)C1CCC(Cl)O1 + hydrogen chloride, Cl", "heat_of_reaction_kj_per_mol": -145}
{"reaction": "CC(C)CC=CBr + hydrogen chloride, Cl → CC(C)CC(Cl)CBr", "heat_of_reaction_kj_per_mol": -69}
{"reaction": "CC(C)CC=CBr + hydrogen, [H][H] → CC(C)CCCBr", "heat_of_reaction_kj_per_mol": -123}
{"reaction": "CC(C)CC=CBr + methane, C → propane, CCC + CCC=CBr", "heat_of_reaction_kj_per_mol": 21}
{"reaction": "CC(C)CC=CBr + hydrogen bromide, Br → CC(C)CC(Br)CBr", "heat_of_reaction_kj_per_mol": -78}
{"reaction": "C#CCC(=O)OCC=O + hydrogen cyanide, C#N → C#CCC(=O)OCC(O)C#N", "heat_of_reaction_kj_per_mol": -63}
{"reaction": "C#CCC(=O)OCC=O + methane, C → C#CCC(=O)OC + acetaldehyde, CC=O", "heat_of_reaction_kj_per_mol": 7}
{"reaction": "C#CCC(=O)OCC=O + hydrogen, [H][H] → C#CCC(=O)OCCO", "heat_of_reaction_kj_per_mol": -85}
{"reaction": "C#CCC(=O)OCC=O + water, O → carboxymethylacetylene, C#CCC(=O)O + O=CCO", "heat_of_reaction_kj_per_mol": 4}